**Effects of one substituent (computed, gas phase)**

Length of the C-C bond:

| substituent | molecule | length of the C-C bond (Å) |
| --- | --- | --- |
| dimethylamino | CN(C)C(=O)CS(C)(=O)=O | 1.517 |
| chloromethyl | CS(=O)(=O)CC(=O)CCl | 1.515 |
| H | CS(=O)(=O)CC=O | 1.509 |
| methoxy | COC(=O)CS(C)(=O)=O | 1.505 |
| acetoxy | CC(=O)OC(=O)CS(C)(=O)=O | 1.509 |
| carboxy | CS(=O)(=O)CC(=O)C(=O)O | 1.502 |
| 2-oxopropyl | CC(=O)CC(=O)CS(C)(=O)=O | 1.520 |
| bromo | CS(=O)(=O)CC(=O)Br | 1.507 |
| 4-methylphenyl | Cc1ccc(C(=O)CS(C)(=O)=O)cc1 | 1.519 |
| propargyl | C#CCC(=O)CS(C)(=O)=O | 1.516 |
| ethyl | CCC(=O)CS(C)(=O)=O | 1.520 |
| fluoro | CS(=O)(=O)CC(=O)F | 1.499 |
| phenyl | CS(=O)(=O)CC(=O)c1ccccc1 | 1.519 |

Length of the C=C bond:

| substituent | molecule | length of the C=C bond (Å) |
| --- | --- | --- |
| acetamido | CC(=O)NCC(Cl)=C=O | 1.320 |
| isopropyl | CC(C)CC(Cl)=C=O | 1.316 |
| bromo | O=C=C(Cl)CBr | 1.321 |
| 4-chlorophenyl | O=C=C(Cl)Cc1ccc(Cl)cc1 | 1.317 |
| trimethylsilyl | C[Si](C)(C)CC(Cl)=C=O | 1.316 |
| methyl | CCC(Cl)=C=O | 1.316 |
| fluoromethyl | O=C=C(Cl)CCF | 1.317 |
| 4-pyridyl | O=C=C(Cl)Cc1ccncc1 | 1.317 |
| carboxy | O=C=C(Cl)CC(=O)O | 1.317 |
| 2-oxopropyl | CC(=O)CCC(Cl)=C=O | 1.318 |
| H | CC(Cl)=C=O | 1.316 |

Length of the C=O bond:

| substituent | molecule | length of the C=O bond (Å) |
| --- | --- | --- |
| phenyl | O=C(NCc1ccccc1)NCc1ccccc1 | 1.221 |
| ethynyl | C#CCNC(=O)NCc1ccccc1 | 1.217 |
| methylsulfonyl | CS(=O)(=O)CNC(=O)NCc1ccccc1 | 1.220 |
| formyl | O=CCNC(=O)NCc1ccccc1 | 1.220 |
| isopropyl | CC(C)CNC(=O)NCc1ccccc1 | 1.220 |
| acetoxy | CC(=O)OCNC(=O)NCc1ccccc1 | 1.219 |
| cyano | N#CCNC(=O)NCc1ccccc1 | 1.216 |
| acetamido | CC(=O)NCNC(=O)NCc1ccccc1 | 1.223 |
| methoxy | COCNC(=O)NCc1ccccc1 | 1.218 |
| carbamoyl | NC(=O)CNC(=O)NCc1ccccc1 | 1.227 |
| methoxycarbonyl | COC(=O)CNC(=O)NCc1ccccc1 | 1.220 |
| bromo | O=C(NCBr)NCc1ccccc1 | 1.214 |
| methyl | CCNC(=O)NCc1ccccc1 | 1.219 |
| methylthio | CSCNC(=O)NCc1ccccc1 | 1.220 |
| amino | NCNC(=O)NCc1ccccc1 | 1.221 |
| carboxy | O=C(O)CNC(=O)NCc1ccccc1 | 1.234 |
| H | CNC(=O)NCc1ccccc1 | 1.219 |
| mercapto | O=C(NCS)NCc1ccccc1 | 1.218 |
| acetyl | CC(=O)CNC(=O)NCc1ccccc1 | 1.221 |
| hydroxy | O=C(NCO)NCc1ccccc1 | 1.223 |